Conformers, calculated (isolated molecules, atoms numbered as in the SMILES, hydrogens last, ±0.1 kcal/mol)

CC(=O)CC(=O)/C=C(\O)CO:

conformer: shape | relative energy (kcal/mol)
1: C1-C2-C4-C5 80°; C2-C4-C5-O6 -103°; C4-C5-C7-C8 -178°; C7-C8-O9-H18 0°; C7-C8-C10-O11 131°; hydrogen bond O9-H···O6 1.66 Å | 0.00
2: C1-C2-C4-C5 -81°; C2-C4-C5-O6 89°; C4-C5-C7-C8 177°; C7-C8-O9-H18 0°; C7-C8-C10-O11 -135°; hydrogen bond O9-H···O6 1.65 Å | 0.01
3: C1-C2-C4-C5 80°; C2-C4-C5-O6 -104°; C4-C5-C7-C8 -180°; C7-C8-O9-H18 1°; C7-C8-C10-O11 -135°; hydrogen bond O9-H···O6 1.66 Å | 0.04
4: C1-C2-C4-C5 79°; C2-C4-C5-O6 -87°; C4-C5-C7-C8 -177°; C7-C8-O9-H18 1°; C7-C8-C10-O11 7°; hydrogen bond O9-H···O6 1.66 Å | 0.07
5: C1-C2-C4-C5 -77°; C2-C4-C5-O6 12°; C4-C5-C7-C8 -180°; C7-C8-O9-H18 0°; C7-C8-C10-O11 1°; hydrogen bond O9-H···O6 1.67 Å | 0.96

O=[N+]([O-])[C@H]1C=C1CCl:

1: O1-N2-C4-C5 -35°; C5-C6-C7-Cl8 -6° | 0.00
2: O1-N2-C4-C5 -35°; C5-C6-C7-Cl8 -128° | 0.17
3: O1-N2-C4-C5 158°; C5-C6-C7-Cl8 132° | 1.30

CC(C)O/N=C/C[C@H](F)N(C)c1nnno1:

1: C1-C2-O4-N5 -166°; C2-O4-N5-C6 -176°; N5-C6-C7-C8 -117°; C6-C7-C8-F9 179°; C7-C8-N10-C11 50° | 0.00
2: C1-C2-O4-N5 166°; C2-O4-N5-C6 177°; N5-C6-C7-C8 108°; C6-C7-C8-F9 -180°; C7-C8-N10-C11 52° | 1.02
3: C1-C2-O4-N5 167°; C2-O4-N5-C6 179°; N5-C6-C7-C8 111°; C6-C7-C8-F9 61°; C7-C8-N10-C11 74° | 1.40
4: C1-C2-O4-N5 169°; C2-O4-N5-C6 179°; N5-C6-C7-C8 110°; C6-C7-C8-F9 62°; C7-C8-N10-C11 76° | 1.40
5: C1-C2-O4-N5 71°; C2-O4-N5-C6 -176°; N5-C6-C7-C8 -116°; C6-C7-C8-F9 -60°; C7-C8-N10-C11 54° | 1.48